**Electron affinities of radicals, calculated (gas phase, 298.15 K, from a machine-learned potential, ±0.6 kcal/mol)**

| radical | anion | electron affinity (kcal/mol) |
| --- | --- | --- |
| CN(C)c1ccc(OC2CC[N]CC2)nc1C(=O)O | CN(C)c1ccc(OC2CC[N-]CC2)nc1C(=O)O | 27.5 |
| C=COC([CH]C#N)C=CCl | C=COC(C=CCl)[CH-]C#N | 53.9 |
| [S]CC=Cc1cccc(C2CC2)c1 | [S-]CC=Cc1cccc(C2CC2)c1 | 55.4 |
| CC(=O)OCC(=O)O[CH]S(C)(=O)=O | CC(=O)OCC(=O)O[CH-]S(C)(=O)=O | 55.9 |
| CC(=O)O[CH]C(=O)OCS(C)(=O)=O | CC(=O)O[CH-]C(=O)OCS(C)(=O)=O | 58.6 |
| [CH2]C(=O)OCC(=O)OCS(C)(=O)=O | [CH2-]C(=O)OCC(=O)OCS(C)(=O)=O | 59.1 |
| [CH2]S(=O)(=O)COC(=O)COC(C)=O | [CH2-]S(=O)(=O)COC(=O)COC(C)=O | 59.6 |
| [CH2]C(=O)Oc1ccc2ccc(C#N)nc2c1 | [CH2-]C(=O)Oc1ccc2ccc(C#N)nc2c1 | 61.2 |
| CC(C)(Cl)CC([NH])=O | CC(C)(Cl)CC([NH-])=O | 73.7 |
| CN(C)c1ccc(OC2CCNCC2)nc1C([O])=O | CN(C)c1ccc(OC2CCNCC2)nc1C(=O)[O-] | 78.9 |